**Enthalpies of homolysis (computed, gas phase, 298.15 K, from a machine-learned potential, ±0.02 eV)**

CC(C)(CO)CCN:

| bond | radicals formed | enthalpy of homolysis (eV) |
| --- | --- | --- |
| C-C | [CH2]C(C)(C)CO + [CH2]N | 3.670 |
| C-C | [CH3] (methyl radical) + C[C](CO)CCN | 3.738 |
| C-C | C[C](C)CCN + [CH2]O | 3.778 |
| C-N | [CH2]CC(C)(C)CO + [NH2] (amino radical) | 3.827 |
| C-C | C[C](C)CO + [CH2]CN | 3.899 |
| C-H | CC(C)(CO)C[CH]N + [H] (hydrogen atom) | 4.006 |
| C-H | CC(C)([CH]O)CCN + [H] (hydrogen atom) | 4.087 |
| C-H | CC(C)([CH]CN)CO + [H] (hydrogen atom) | 4.283 |
| C-O | [CH2]C(C)(C)CCN + [OH] (hydroxyl radical) | 4.299 |
| N-H | CC(C)(CO)CC[NH] + [H] (hydrogen atom) | 4.378 |
| C-H | [CH2]C(C)(CO)CCN + [H] (hydrogen atom) | 4.434 |
| O-H | CC(C)(C[O])CCN + [H] (hydrogen atom) | 4.654 |

CC(C)(CO)CCO:

| bond | radicals formed | enthalpy of homolysis (eV) |
| --- | --- | --- |
| C-C | C[C](C)CCO + [CH2]O | 3.740 |
| C-C | [CH3] (methyl radical) + C[C](CO)CCO | 3.756 |
| C-C | [CH2]C(C)(C)CO + [CH2]O | 3.817 |
| C-C | C[C](C)CO + [CH2]CO | 3.858 |
| C-H | CC(C)(CO)C[CH]O + [H] (hydrogen atom) | 4.067 |
| C-H | CC(C)([CH]O)CCO + [H] (hydrogen atom) | 4.137 |
| C-O | [CH2]CC(C)(C)CO + [OH] (hydroxyl radical) | 4.159 |
| C-O | [CH2]C(C)(C)CCO + [OH] (hydroxyl radical) | 4.234 |
| C-H | CC(C)([CH]CO)CO + [H] (hydrogen atom) | 4.299 |
| C-H | [CH2]C(C)(CO)CCO + [H] (hydrogen atom) | 4.427 |
| O-H | CC(C)(CO)CC[O] + [H] (hydrogen atom) | 4.559 |
| O-H | CC(C)(C[O])CCO + [H] (hydrogen atom) | 4.619 |

CC(C)(CO)CCl:

| bond | radicals formed | enthalpy of homolysis (eV) |
| --- | --- | --- |
| C-C | C[C](C)CCl + [CH2]O | 3.590 |
| C-Cl | [CH2]C(C)(C)CO + [Cl] (chlorine atom) | 3.724 |
| C-C | [CH3] (methyl radical) + C[C](CO)CCl | 3.752 |
| C-C | C[C](C)CO + [CH2]Cl | 3.792 |
| C-O | [CH2]C(C)(C)CCl + [OH] (hydroxyl radical) | 4.132 |
| C-H | CC(C)([CH]O)CCl + [H] (hydrogen atom) | 4.157 |
| C-H | CC(C)([CH]Cl)CO + [H] (hydrogen atom) | 4.297 |
| C-H | [CH2]C(C)(CO)CCl + [H] (hydrogen atom) | 4.446 |
| O-H | CC(C)(C[O])CCl + [H] (hydrogen atom) | 4.542 |

CC(C)(CO)CF:

| bond | radicals formed | enthalpy of homolysis (eV) |
| --- | --- | --- |
| C-C | C[C](C)CF + [CH2]O | 3.683 |
| C-C | [CH3] (methyl radical) + C[C](CO)CF | 3.843 |
| C-C | C[C](C)CO + [CH2]F | 3.921 |
| C-H | CC(C)([CH]O)CF + [H] (hydrogen atom) | 4.109 |
| C-O | [CH2]C(C)(C)CF + [OH] (hydroxyl radical) | 4.136 |
| C-H | CC(C)([CH]F)CO + [H] (hydrogen atom) | 4.361 |
| C-H | [CH2]C(C)(CO)CF + [H] (hydrogen atom) | 4.433 |
| O-H | CC(C)(C[O])CF + [H] (hydrogen atom) | 4.532 |
| C-F | [CH2]C(C)(C)CO + [F] (fluorine atom) | 4.929 |